**Geometry, computed (gas phase, Å, at the energy minimum)**

**C=C[C@@H](C)S/C=C\C(=O)OC, C8H12O2S**

Rotational constants (GHz): 2.466, 0.408, 0.362

23
C8H12O2S
C -1.118 -0.334 -4.747
H 0.563 -2.401 2.698
H 1.747 0.332 1.987
H -1.891 -1.043 -4.462
C 1.378 -1.677 2.679
H 0.644 2.120 3.151
S 0.437 -0.798 0.322
H 1.697 -1.493 3.703
H -1.097 -0.396 2.906
C -0.219 1.477 3.269
H -0.198 -0.876 -4.949
C -0.502 0.089 -2.541
H 0.165 1.575 0.475
H -1.067 1.876 3.805
O -0.915 0.624 -3.705
C -0.326 1.107 -1.508
C 0.916 -0.373 2.039
H -0.532 2.135 -1.764
H 2.208 -2.109 2.123
C 0.070 0.788 -0.263
C -0.225 0.237 2.780
H -1.425 0.238 -5.615
O -0.309 -1.096 -2.384

**N#CCC[C@@H](O)CF, C5H8FNO**

Rotational constants (GHz): 3.930, 1.008, 0.958

16
C5H8FNO
H 0.037 2.254 -1.635
N -0.287 -0.385 -3.312
F -0.093 -2.150 2.120
O 1.494 -0.441 0.630
H 1.406 1.229 -1.207
H -1.454 0.801 -0.217
C -0.600 -0.925 1.700
C -0.375 0.821 -0.063
C 0.328 1.243 -1.354
H 1.795 -1.286 0.973
C 0.095 -0.536 0.420
H -1.673 -1.039 1.555
C -0.001 0.345 -2.462
H -0.120 -1.295 -0.340
H -0.155 1.563 0.705
H -0.396 -0.198 2.486

**C#C[C@@H]1CC[C@@H](CC(C)=O)C1=O, C10H12O2**

Rotational constants (GHz): 1.935, 0.588, 0.537

24
C10H12O2
C 0.772 -0.461 -0.755
C -0.777 -1.239 1.073
H -0.444 1.473 1.026
H -3.225 -2.475 0.494
H 1.464 2.714 0.109
C -2.001 -0.731 0.340
H 3.901 1.057 -3.714
H -4.101 -0.986 0.059
O -1.925 0.161 -0.479
H -0.650 -2.287 0.789
H 0.844 1.143 2.189
H 0.274 1.401 -1.569
C 1.191 0.956 -1.170
H -3.538 -1.264 1.726
C 1.531 1.631 0.166
H 1.336 -0.979 1.193
C -3.306 -1.402 0.669
C 0.482 -0.460 0.743
C 2.238 0.995 -2.176
C 0.535 1.012 1.153
H -0.980 -1.234 2.146
H 2.554 1.370 0.446
O 0.698 -1.423 -1.472
C 3.128 1.029 -2.988